Calculated geometry (gas phase, Å, at the energy minimum)

**Clc1ccsn1, C3H2ClNS**

8
Clc1ccsn1
S -1.451 0.848 -0.812
C 0.004 0.252 1.004
H -0.010 -0.555 -2.216
C -0.164 -0.188 -1.215
Cl 0.660 0.173 2.588
N -1.065 0.974 0.781
H 1.451 -1.064 -0.036
C 0.575 -0.441 -0.094

Rotational constants (GHz): 7.321, 1.610, 1.320

**Clc1cnc(Cc2c[nH]c3c2COCC3)nn1, C11H11ClN4O**

28
Clc1cnc(Cc2c[nH]c3c2COCC3)nn1
C 0.877 -0.260 -1.984
H 3.215 0.590 -0.337
H -1.340 -2.079 3.657
H -1.494 -0.570 2.736
C 0.385 -0.903 0.504
C 1.056 -0.758 1.689
H 0.670 -0.464 3.783
C -2.033 2.564 -2.516
C 2.352 0.105 0.082
O -1.176 -2.302 1.664
H 1.768 0.001 -2.551
H 0.488 -1.209 -2.352
H -1.759 -0.843 0.322
N -2.395 1.307 -2.411
N 2.252 -0.146 1.428
Cl -3.274 3.737 -2.718
H 2.954 0.073 2.109
C 1.208 -0.355 -0.526
C -0.163 0.796 -2.217
C -0.943 -1.515 2.816
H -0.419 4.011 -2.573
C -0.953 -1.571 0.464
N 0.256 2.073 -2.321
C -0.693 2.969 -2.476
H -1.019 -2.294 -0.348
N -1.429 0.392 -2.263
C 0.546 -1.223 3.007
H 1.062 -2.127 3.336

Rotational constants (GHz): 0.803, 0.227, 0.202

**Clc1cnc(Cl)[nH]1, C3H2Cl2N2**

9
Clc1cnc(Cl)[nH]1
N -0.035 -1.417 0.362
C 0.997 -0.651 0.170
C -0.713 0.656 -0.170
Cl 2.629 -1.116 0.293
H -2.137 -0.963 0.239
H 1.287 1.386 -0.350
Cl -1.560 2.083 -0.537
N 0.662 0.624 -0.157
C -1.130 -0.601 0.150

Rotational constants (GHz): 6.031, 0.935, 0.810

**Clc1cncc(Oc2ccnnc2)c1, C9H6ClN3O**

20
Clc1cncc(Oc2ccnnc2)c1
H 1.950 -0.470 1.786
C 0.999 0.556 0.162
N 1.450 1.468 2.317
C 0.386 2.786 0.633
O 1.125 -0.513 -0.704
N -2.004 -3.074 -1.448
C 0.429 1.741 -0.275
N -0.846 -3.159 -2.111
C -2.138 -2.134 -0.522
C -1.153 -1.206 -0.179
Cl -0.298 4.302 0.181
H 1.045 -2.429 -2.408
H 0.870 3.426 2.627
C 0.030 -1.304 -0.875
C 1.498 0.454 1.452
C 0.133 -2.312 -1.840
H -3.096 -2.121 -0.020
H -1.324 -0.465 0.587
C 0.902 2.613 1.915
H 0.043 1.842 -1.279

Rotational constants (GHz): 1.381, 0.308, 0.283

**Clc1cncnc1CCC[C@@H]1CN[C@@H]2NCC[C@@H]2C1, C14H21ClN4**

40
Clc1cncnc1CCC[C@@H]1CN[C@@H]2NCC[C@@H]2C1
H 1.471 1.959 -2.416
C -0.279 -2.911 1.698
H -0.768 -0.123 3.483
H 1.404 -2.091 0.632
C -0.210 3.117 -2.907
H -0.076 1.941 -0.483
H -0.951 -2.438 3.686
N -1.300 5.602 -3.410
H 0.267 1.098 -3.389
H -2.848 4.633 -4.385
C -0.216 1.220 -1.291
H -1.294 1.103 -1.433
C 1.710 -3.356 2.959
N 1.126 -2.068 3.377
C -0.085 -0.007 1.560
H -1.298 -3.225 1.471
H 1.465 0.004 -0.721
N -0.781 -0.688 2.645
C 0.396 -0.124 -0.922
H -1.336 -0.895 0.085
C -0.261 -0.803 0.274
H 0.323 -0.793 -1.785
N 0.407 4.223 -2.475
C 0.404 1.799 -2.565
H 0.990 0.108 1.756
H 0.178 -2.811 -0.402
H 0.034 -4.729 2.816
H 0.352 6.274 -2.387
H -0.522 0.986 1.465
C -1.411 3.239 -3.607
Cl -2.268 1.856 -4.186
C -0.165 5.394 -2.745
C -0.279 -2.011 2.933
H 1.197 -1.939 4.375
C 0.323 -2.195 0.490
H 2.586 -3.179 2.333
H 2.037 -3.952 3.812
H 0.996 -4.658 1.338
C -1.921 4.506 -3.841
C 0.603 -4.065 2.164

Rotational constants (GHz): 0.891, 0.116, 0.110

**Clc1cncnc1CCC[C@@H]1CN[C@H]2NCC[C@@H]2C1, C14H21ClN4**

40
Clc1cncnc1CCC[C@@H]1CN[C@H]2NCC[C@@H]2C1
H 2.013 1.506 -0.156
C -3.513 -0.713 -3.617
H 1.383 1.767 -2.492
C 1.973 0.824 2.469
C 1.254 -0.902 5.595
C -3.171 -0.859 -2.114
H -4.472 -0.209 -3.749
C 0.353 0.502 -1.074
H 2.961 1.136 2.128
H 1.755 -0.722 0.981
H -2.714 0.756 -4.860
H -1.658 0.833 -0.355
N 1.165 -0.042 4.583
C -1.069 0.009 -0.775
C 2.099 -0.112 3.627
H -2.180 1.524 -2.668
H 0.244 -0.167 1.687
C 1.032 1.124 0.143
H -1.052 -0.787 -0.028
N 2.179 -1.843 5.774
H -3.369 -1.862 -1.741
N -2.393 0.058 -4.205
H -3.581 -1.685 -4.103
H 0.449 1.990 0.472
C -1.668 0.647 -3.100
C 3.109 -1.921 4.823
H 0.491 -0.825 6.357
H -3.759 -0.158 -1.519
H -0.123 2.435 -1.886
H 1.430 1.703 2.813
N -0.339 1.094 -3.451
C 0.355 1.513 -2.233
C 1.213 0.168 1.313
H -1.103 -1.287 -2.478
H 3.879 -2.674 4.932
Cl 4.333 -1.230 2.524
C -1.702 -0.466 -2.067
H 0.147 0.317 -3.887
H 0.946 -0.367 -1.391
C 3.104 -1.074 3.727

Rotational constants (GHz): 0.761, 0.117, 0.110